Acidities (calculated, isolated molecules, 298.15 K, from a machine-learned potential, ±2 kJ/mol):

C#CCNC(=O)C(N)C#N

ion formed	atom	deprotonation enthalpy (kJ/mol)
C#CC[N-]C(=O)C(N)C#N	N	1418.7
C#CCNC(=O)[C-](N)C#N	C	1435.3
C#CCNC(=O)C([NH-])C#N	N	1508.3
[C-]#CCNC(=O)C(N)C#N	C	1509.9

C#CCNC(=O)C(N)C(=O)O

ion formed	atom	deprotonation enthalpy (kJ/mol)
C#CCNC(=O)C(N)C(=O)[O-]	O	1376.5
C#CC[N-]C(=O)C(N)C(=O)O	N	1409.6
C#CCNC(=O)[C-](N)C(=O)O	C	1416.6
[C-]#CCNC(=O)C(N)C(=O)O	C	1523.5